Computed tautomers (gas phase, 298.15 K, machine-learned potential, ±0.03 eV)

tautomer A	tautomer B	ΔH (A to B) (eV)	ΔG (A to B) (eV)
CC(O)=CC(=O)Nc1cccc(C(=O)O)c1	CC(=O)CC(=O)Nc1cccc(C(=O)O)c1	0.039	-0.001
C=C(O)CC(=O)Nc1cccc(C(=O)O)c1	CC(=O)CC(=O)Nc1cccc(C(=O)O)c1	-0.533	-0.573
C=C(O)CC(O)=Nc1cccc(C(=O)O)c1	CC(=O)CC(=O)Nc1cccc(C(=O)O)c1	-1.027	-1.058
CC(=O)C=C(O)Nc1cccc(C(=O)O)c1	CC(=O)CC(=O)Nc1cccc(C(=O)O)c1	-0.257	-0.279
C=C(O)c1cccc(NC(=O)CC(C)=O)c1	CC(=O)CC(=O)Nc1cccc(C(C)=O)c1	-0.547	-0.561
C=C(O)c1cccc(NC(O)=CC(C)=O)c1	CC(=O)CC(=O)Nc1cccc(C(C)=O)c1	-0.785	-0.821
CC(=O)CC(O)=Nc1cccc(C(C)=O)c1	CC(=O)CC(=O)Nc1cccc(C(C)=O)c1	-0.532	-0.549
C=C(O)c1cccc(N=C(O)C=C(C)O)c1	CC(=O)CC(=O)Nc1cccc(C(C)=O)c1	-0.994	-1.053